# Computed isomers (isolated molecules, 298.15 K)

## C10H12FNO (±1 kJ/mol)

| isomer | enthalpy above the lowest of these (kJ/mol) |
| --- | --- |
| Nc1ccc(C/C(O)=C\CF)cc1 | 7 |
| Nc1ccc(C/C(O)=C/CF)cc1 | 0 |

## C5H7FO2 (±1.5 kJ/mol)

| isomer | enthalpy above the lowest of these (kJ/mol) |
| --- | --- |
| C=CO[C@H](O)/C=C/F | 171 |
| CO/C=C/[C@H](F)C=O | 159 |
| CC(=O)CO/C=C\F | 151 |
| O=C(/C=C/CF)CO | 96 |
| O=C(/C=C/F)CCO | 94 |
| C=C[C@H](CF)C(=O)O | 30 |
| O=C(O)[C@H]1CC[C@@H]1F | 23 |
| CCC(=O)/C=C(\O)F | 0 |

## C6H10N4 (±1.9 kJ/mol)

| isomer | enthalpy above the lowest of these (kJ/mol) |
| --- | --- |
| CN(C)CC(N)(C#N)C#N | 168 |
| CN(C)[C@](N)(C#N)CC#N | 137 |
| N#CC[C@](N)(C#N)CCN | 85 |
| NCc1cnc(CN)cn1 | 78 |
| CN(C)c1cnc(N)cn1 | 66 |
| CN(C)c1nccc(N)n1 | 0 |

## C10H15F3O3S (±1.1 kJ/mol)

| isomer | enthalpy above the lowest of these (kJ/mol) |
| --- | --- |
| OC[C@H](OC(F)(F)F)[C@@H]1CC[C@H]2CCS[C@@H]2O1 | 21 |
| OC[C@H](OC(F)(F)F)[C@H]1CC[C@@H]2CCS[C@H]2O1 | 17 |
| OC[C@H](OC(F)(F)F)[C@H]1CC[C@@H]2CCS[C@@H]2O1 | 6 |
| OC[C@H](OC(F)(F)F)[C@H]1CC[C@H]2CCS[C@H]2O1 | 0 |

## C11H16O3S (±1 kJ/mol)

| isomer | enthalpy above the lowest of these (kJ/mol) |
| --- | --- |
| C#C[C@]1(OC)CC[C@H](C(=O)OC)CSC1 | 1 |
| C#C[C@]1(OC)CC[C@@H](C(=O)OC)CSC1 | 0 |

## C6H7NO2S (±0.8 kJ/mol)

| isomer | enthalpy above the lowest of these (kJ/mol) |
| --- | --- |
| CS[C@H]1COC(=O)[C@H]1C#N | 6 |
| CS[C@H]1COC(=O)[C@@H]1C#N | 0 |